Enthalpies of isomers (computed, isolated molecules, 298.15 K)

**C11H17N (±0.5 kcal/mol)**

isomer	enthalpy above the lowest of these (kcal/mol)
c1ccn(CC2CCCCC2)c1	0.0
C#C[C@H]1CC[C@@H](CN)C[C@H]1C=C	47.8
C#C[C@H]1C[C@H]2C[C@H](C)[C@]21N(C)C	82.1

**C10H13F2N2OPS2 (±0.3 kcal/mol)**

isomer	enthalpy above the lowest of these (kcal/mol)
CP(C)[C@]12C[C@@](S)(C(F)F)c3nnoc3[C@H]1CS2	0.0
CP(C)[C@]12C[C@](S)(C(F)F)c3nnoc3[C@H]1CS2	0.0
CP(C)[C@]12C[C@@](S)(C(F)F)c3nnoc3[C@@H]1CS2	15.6
CP(C)[C@]12C[C@](S)(C(F)F)c3nnoc3[C@@H]1CS2	16.5

**C8H14N4O2S (±0.7 kcal/mol)**

isomer	enthalpy above the lowest of these (kcal/mol)
CC(C)Cc1nc(S(N)(=O)=O)ncc1N	0.0
O=S(=O)(Nc1c[nH]nn1)C1CCCCC1	16.2
O=S(=O)(N[C@H]1CCCCN1)c1ccn[nH]1	16.8
CS(=O)(=O)[C@@H]1C[C@H](NCc2cn[nH]n2)C1	43.8
CC(C)(C)O[C@H](S)O/N=C\c1ncn[nH]1	44.5
C[C@H]1N[C@H]1CSc1coc(N(O)CN)n1	69.4

**C10H12ClFO2 (±0.2 kcal/mol)**

isomer	enthalpy above the lowest of these (kcal/mol)
O[C@H](CCCl)[C@H](O)c1ccc(F)cc1	0.0
O[C@@H](CCCl)[C@H](O)c1ccc(F)cc1	0.8

**C5H9BO5S (±0.2 kcal/mol)**

isomer	enthalpy above the lowest of these (kcal/mol)
C[S@](=O)CC(=O)/C=C(\O)B(O)O	0.0
C[S@](=O)CC(=O)/C=C(/O)B(O)O	1.8

**C19H21N3O (±1 kcal/mol)**

isomer	enthalpy above the lowest of these (kcal/mol)
CC(C)(CCOc1cccc2ccccc12)c1ccc(N)nn1	0.0
C[C@H](CCc1ccoc1)c1cc(N)cc(Nc2cccnc2)c1	2.4

**C8H12O (±0.19 kcal/mol)**

isomer	enthalpy above the lowest of these (kcal/mol)
C#C/C=C/OCC(C)C	0.0
C#C/C=C\OCC(C)C	1.5

**C8H13ClO2 (±0.5 kcal/mol)**

isomer	enthalpy above the lowest of these (kcal/mol)
C=C(C)C[C@H](CCl)OC(C)=O	0.0
C=CC[C@H](CCCl)OC(C)=O	2.4
CC(=O)O[C@H](CCCl)C1CC1	7.7
CC(=O)O[C@H](CCl)CC1CC1	8.9
CC(C)C(=O)/C=C/[C@H](O)CCl	11.5
C=CC[C@H](O)CC(=O)CCCl	13.5